## Conformers of C/C=C/c1cc(N)ccc1C(C)=O (computed, isolated molecules, atoms numbered as in the SMILES, hydrogens last, ±0.4 kJ/mol)

conformer: shape, energy above the lowest (kJ/mol)
1: C2-C3-C4-C5 38°; C5-C6-N7-H20 157°; C9-C10-C11-C12 13°, 0.0
2: C2-C3-C4-C5 -41°; C5-C6-N7-H20 -23°; C9-C10-C11-C12 151°, 5.4
3: C2-C3-C4-C5 40°; C5-C6-N7-H20 -159°; C9-C10-C11-C12 -151°, 5.8
4: C2-C3-C4-C5 -138°; C5-C6-N7-H20 157°; C9-C10-C11-C12 -133°, 7.7